**Tautomers (calculated, isolated molecules, 298.15 K, ±0.016 to 0.04 eV)**

| tautomer A | tautomer B | ΔH (A to B) (eV) | ΔG (A to B) (eV) |
| --- | --- | --- | --- |
| C#CCNC(=O)C(N)C1CC1 | C#CCNC(O)C(N)=C1CC1 | 1.479 | 1.473 |
| C#CCNC(=O)C(N)C1CC1 | C#CCNC(O)=C(N)C1CC1 | 0.910 | 0.937 |
| C#CCNC(=O)C(N)C1CC1 | C#CCN=C(O)C(N)C1CC1 | 0.557 | 0.570 |
| C#CCNC(=O)C(N)C1CC1 | C#CCNC(O)C(=N)C1CC1 | 0.832 | 0.845 |
| CSC(=O)CC(=O)S(C)(=O)=O | CSC(=O)C=C(O)S(C)(=O)=O | -0.043 | 0.002 |
| CSC(=O)CC(=O)S(C)(=O)=O | CSC(O)=CC(=O)S(C)(=O)=O | 0.115 | 0.157 |
| CC(=O)c1coc(C(N)=O)n1 | C=C(O)c1coc(C(N)=O)n1 | 0.461 | 0.487 |
| CC(=O)c1coc(C(N)=O)n1 | C=C(O)c1coc(C(=N)O)n1 | 1.012 | 1.058 |
| CC(=O)c1coc(C(N)=O)n1 | CC(=O)c1coc(C(=N)O)n1 | 0.548 | 0.569 |
| O=C(NC1CCCC(Sc2cc[nH]n2)C1)C1CCOCC1 | OC(=NC1CCCC(Sc2ccn[nH]2)C1)C1CCOCC1 | 0.600 | 0.607 |
| O=C(NC1CCCC(Sc2cc[nH]n2)C1)C1CCOCC1 | O=C(NC1CCCC(Sc2ccn[nH]2)C1)C1CCOCC1 | -0.114 | -0.118 |
| O=C(NC1CCCC(Sc2cc[nH]n2)C1)C1CCOCC1 | OC(NC1CCCC(Sc2cc[nH]n2)C1)=C1CCOCC1 | 1.122 | 1.120 |
| O=C(NC1CCCC(Sc2cc[nH]n2)C1)C1CCOCC1 | OC(=NC1CCCC(Sc2cc[nH]n2)C1)C1CCOCC1 | 0.570 | 0.571 |
| COC(=O)CC(=O)C=CCSC | COC(=O)C=C(O)C=CCSC | -0.171 | -0.133 |
| CC(O)(O)CC(=O)O | CC(O)(O)C=C(O)O | 0.990 | 0.980 |
| CC(C)C1CC(N(C)C)CCC1=O | CC(C)C1CC(N(C)C)CC=C1O | 0.421 | 0.424 |
| CC(C)C1CC(N(C)C)CCC1=O | CC(C)C1=C(O)CCC(N(C)C)C1 | 0.384 | 0.376 |
| C=CCOC(=O)C(N)c1ccccc1 | C=CCOC(O)=C(N)c1ccccc1 | 0.947 | 0.941 |
| C=CCOC(=O)C(N)c1ccccc1 | C=CCOC(O)C(=N)c1ccccc1 | 0.741 | 0.750 |